**Calculated geometry and vibrations of CC(C)(C)/C=N/C(=O)CCC#N, C9H14N2O (gas phase, Å, at the energy minimum)**

26
CC(C)(C)/C=N/C(=O)CCC#N
C 0.33 1.55 -0.65
H -1.08 -2.36 -2.08
H -0.74 2.93 0.55
H 0.72 2.33 1.28
H -2.47 -1.32 -0.22
C 1.05 3.90 -0.18
C -0.46 -2.84 -1.33
C 0.21 -0.71 -0.37
C 0.30 2.69 0.34
H -2.28 -2.81 0.72
H 2.09 3.64 -0.40
C -1.84 -1.84 0.51
H 1.47 -2.85 0.63
H -1.84 -1.25 1.42
C 1.03 5.00 0.79
H -0.87 -3.83 -1.12
H 0.54 -2.97 -1.74
N 1.00 5.84 1.58
C -0.43 -2.02 -0.03
O 0.85 1.64 -1.74
H 0.61 4.25 -1.11
N -0.38 0.41 -0.22
H 1.22 -0.75 -0.77
H 0.49 -2.17 1.93
H 0.05 -3.72 1.21
C 0.45 -2.73 1.00

Frequencies (harmonic, cm-1): 23, 52, 60, 70, 95, 145, 149, 213, 224, 261, 269, 272, 310, 337, 366, 378, 416, 457, 514, 574, 591, 693, 777, 804, 906, 935, 955, 960, 962, 968, 996, 1045, 1060, 1070, 1072, 1163, 1194, 1244, 1253, 1310, 1315, 1326, 1390, 1399, 1407, 1416, 1434, 1466, 1480, 1484, 1490, 1492, 1505, 1512, 1526, 1702, 1761, 2299, 3027, 3030, 3033, 3043, 3061, 3084, 3103, 3108, 3112, 3114, 3118, 3122, 3130, 3132
Zero-point energy: 136.9 kcal/mol
Entropy at 298.15 K (vibrations below 60 cm^-1 counted as 60): 495.2 J/(mol K)
Rotational constants (GHz): 2.369, 0.329, 0.312